# Computed heats of reaction (isolated molecules, 298.15 K, ±3 kJ/mol)

reaction	reaction enthalpy (kJ/mol)	ΔG (kJ/mol)
CCC[Si](C)(C)COc1nnc(C(O)=C(NC)SCB(O)O)o1 + water, O = CCC[Si](C)(C)COc1nnc(C(O)C(O)(NC)SCB(O)O)o1	-16	34
OCC1CCN(C(F)(F)F)CC1 + chlorine, ClCl = OCC1CCN(C(F)(F)F)C(Cl)C1 + hydrogen chloride, Cl	-134	-131
CC1([N+](=O)[O-])CCNCC1 + chlorine, ClCl = CC1([N+](=O)[O-])CCNC(Cl)C1 + hydrogen chloride, Cl	-141	-138